## Isomers of C8H13F3N2O, calculated (gas phase, 298.15 K, ±3 kJ/mol)

isomer: relative enthalpy (kJ/mol)
CN(C)[C@H]1CCN(C(F)(F)F)C(=O)C1: 0.0
N[C@H](C(=O)NCC(F)(F)F)C1CCC1: 0.0
CN(C)N1CC[C@H](C(F)(F)F)CC1=O: 36.2
N[C@]1(C(F)(F)F)CCCC[C@@H]1/C=N/O: 92.8
C=C[C@H]1CC[C@]1(CN)N(O)C(F)(F)F: 251.3